Relaxed molecules, calculated positions (Å). Atoms in the order of the SMILES, hydrogens last

C[S@@](=O)[C@H](CO)OP(=O)(O)O:

Bonds of each atom but hydrogen, with their lengths:
C1: S2 1.78, H12 1.08, H13 1.09, H14 1.09
S2: C1 1.78, O3 1.51, C4 1.84
O3: S2 1.51
C4: S2 1.84, C5 1.52, O7 1.41, H15 1.10
C5: C4 1.52, O6 1.41, H16 1.09, H17 1.09
O6: C5 1.41, H18 0.96
O7: C4 1.41, P8 1.61
P8: O7 1.61, O9 1.45, O10 1.58, O11 1.55
O9: P8 1.45
O10: P8 1.58, H19 0.96
O11: P8 1.55, H20 1.00

Angles: C1–S2–O3 105°, C1–S2–C4 100°, O3–S2–C4 104°, S2–C4–C5 114°, S2–C4–O7 110°, C5–C4–O7 109°, C4–C5–O6 112°, C4–O7–P8 122°, O7–P8–O9 109°, O7–P8–O10 105°, O7–P8–O11 105°, O9–P8–O10 114°, O9–P8–O11 121°, O10–P8–O11 101°

atom	x (Å)	y (Å)	z (Å)
C1	1.60	-1.74	-0.51
S2	-0.17	-1.86	-0.40
O3	-0.46	-2.23	1.03
C4	-0.61	-0.08	-0.51
C5	-0.47	0.51	-1.90
O6	0.88	0.67	-2.28
O7	0.18	0.66	0.39
P8	-0.36	1.11	1.84
O9	0.73	1.70	2.60
O10	-1.55	2.11	1.53
O11	-1.13	-0.12	2.38
H12	1.97	-2.74	-0.31
H13	1.95	-1.04	0.25
H14	1.87	-1.41	-1.51
H15	-1.67	-0.08	-0.21
H16	-1.00	1.46	-1.90
H17	-0.94	-0.15	-2.63
H18	1.30	1.24	-1.63
H19	-1.29	3.01	1.74
H20	-0.83	-1.00	2.01

CC(=O)/C=C\N(C)CCl:

Bonds of each atom but hydrogen, with their lengths:
C1: C2 1.51, H10 1.09, H11 1.08, H12 1.09
C2: C1 1.51, O3 1.22, C4 1.46
O3: C2 1.22
C4: C2 1.46, C5 1.36, H13 1.08
C5: C4 1.36, N6 1.37, H14 1.08
N6: C5 1.37, C7 1.47, C8 1.41
C7: N6 1.47, H15 1.09, H16 1.09, H17 1.09
C8: N6 1.41, Cl9 1.83, H18 1.08, H19 1.09
Cl9: C8 1.83

Angles: C1–C2–O3 121°, C1–C2–C4 115°, O3–C2–C4 125°, C2–C4–C5 133°, C4–C5–N6 133°, C5–N6–C7 116°, C5–N6–C8 122°, C7–N6–C8 114°, N6–C8–Cl9 112°

atom	x (Å)	y (Å)	z (Å)
C1	1.11	0.49	-3.02
C2	0.97	0.54	-1.52
O3	1.26	1.55	-0.90
C4	0.52	-0.71	-0.91
C5	0.05	-1.01	0.33
N6	-0.27	-0.24	1.42
C7	-0.96	-0.92	2.52
C8	-0.56	1.14	1.31
Cl9	-2.21	1.44	0.59
H10	0.15	0.25	-3.48
H11	1.48	1.44	-3.38
H12	1.81	-0.30	-3.30
H13	0.59	-1.58	-1.55
H14	-0.13	-2.06	0.52
H15	-2.04	-0.95	2.35
H16	-0.57	-1.93	2.62
H17	-0.76	-0.38	3.44
H18	0.15	1.64	0.66
H19	-0.60	1.59	2.30

N#C[C@@](N)(F)CC(=O)O:

Bonds of each atom but hydrogen, with their lengths:
N1: C2 1.16
C2: N1 1.16, C3 1.49
C3: C2 1.49, N4 1.40, F5 1.40, C6 1.52
N4: C3 1.40, H10 1.01, H11 1.01
F5: C3 1.40
C6: C3 1.52, C7 1.51, H12 1.09, H13 1.09
C7: C6 1.51, O8 1.21, O9 1.34
O8: C7 1.21
O9: C7 1.34, H14 0.96

Angles: N1–C2–C3 179°, C2–C3–N4 109°, C2–C3–F5 105°, C2–C3–C6 109°, N4–C3–F5 113°, N4–C3–C6 113°, F5–C3–C6 107°, C3–C6–C7 113°, C6–C7–O8 126°, C6–C7–O9 111°, O8–C7–O9 123°

atom	x (Å)	y (Å)	z (Å)
N1	3.11	1.31	0.31
C2	2.13	0.78	-0.01
C3	0.86	0.12	-0.41
N4	0.32	0.79	-1.52
F5	1.21	-1.21	-0.68
C6	-0.08	0.09	0.79
C7	-1.39	-0.60	0.49
O8	-1.89	-0.75	-0.60
O9	-1.98	-1.00	1.62
H10	-0.55	0.35	-1.79
H11	0.97	0.83	-2.29
H12	-0.30	1.11	1.10
H13	0.41	-0.42	1.62
H14	-2.82	-1.40	1.37

CC(=O)N[C@@H]1N[C@H]1[C@@H]1CO1:

Bonds of each atom but hydrogen, with their lengths:
C1: C2 1.50, H11 1.08, H12 1.09, H13 1.09
C2: C1 1.50, O3 1.23, N4 1.36
O3: C2 1.23
N4: C2 1.36, C5 1.42, H14 1.01
C5: N4 1.42, N6 1.46, C7 1.47, H15 1.08
N6: C5 1.46, C7 1.48, H16 1.01
C7: C5 1.47, N6 1.48, C8 1.49, H17 1.09
C8: C7 1.49, C9 1.46, O10 1.43, H18 1.08
C9: C8 1.46, O10 1.44, H19 1.08, H20 1.07
O10: C8 1.43, C9 1.44

Angles: C1–C2–O3 122°, C1–C2–N4 117°, O3–C2–N4 121°, C2–N4–C5 120°, N4–C5–N6 114°, N4–C5–C7 121°, N6–C5–C7 61°, C5–N6–C7 60°, C5–C7–N6 59°, C5–C7–C8 119°, N6–C7–C8 120°, C7–C8–C9 120°, C7–C8–O10 115°, C9–C8–O10 60°, C8–C9–O10 59°, C8–O10–C9 61°

atom	x (Å)	y (Å)	z (Å)
C1	3.15	-1.22	-0.22
C2	1.68	-0.99	-0.02
O3	1.07	-1.45	0.94
N4	1.05	-0.24	-0.96
C5	-0.33	0.08	-0.82
N6	-0.73	1.31	-1.49
C7	-0.75	1.23	-0.01
C8	-2.05	1.17	0.71
C9	-2.38	-0.01	1.51
O10	-2.97	0.20	0.21
H11	3.36	-2.28	-0.14
H12	3.69	-0.72	0.58
H13	3.51	-0.85	-1.18
H14	1.56	0.18	-1.72
H15	-1.00	-0.77	-0.87
H16	-1.67	1.19	-1.84
H17	0.03	1.82	0.46
H18	-2.50	2.12	0.97
H19	-1.66	-0.82	1.55
H20	-3.07	0.07	2.33

COCCC(=O)/N=C\c1ccc(OC)cc1:

Bonds of each atom but hydrogen, with their lengths:
C1: O2 1.41, H17 1.10, H18 1.09, H19 1.08
O2: C1 1.41, C3 1.41
C3: O2 1.41, C4 1.50, H20 1.10, H21 1.09
C4: C3 1.50, C5 1.52, H22 1.09, H23 1.10
C5: C4 1.52, O6 1.21, N7 1.38
O6: C5 1.21
N7: C5 1.38, C8 1.28
C8: N7 1.28, C9 1.46, H24 1.10
C9: C8 1.46, C10 1.40, C16 1.40
C10: C9 1.40, C11 1.39, H25 1.09
C11: C10 1.39, C12 1.39, H26 1.08
C12: C11 1.39, O13 1.35, C15 1.40
O13: C12 1.35, C14 1.42
C14: O13 1.42, H27 1.09, H28 1.08, H29 1.09
C15: C12 1.40, C16 1.38, H30 1.08
C16: C9 1.40, C15 1.38, H31 1.08

Angles: C1–O2–C3 112°, O2–C3–C4 108°, C3–C4–C5 112°, C4–C5–O6 123°, C4–C5–N7 114°, O6–C5–N7 123°, C5–N7–C8 126°, N7–C8–C9 131°, C8–C9–C10 125°, C8–C9–C16 117°, C10–C9–C16 118°, C9–C10–C11 121°, C10–C11–C12 120°, C11–C12–O13 125°, C11–C12–C15 120°, O13–C12–C15 116°, C12–O13–C14 117°, C12–C15–C16 120°, C9–C16–C15 121°

atom	x (Å)	y (Å)	z (Å)
C1	-2.96	1.55	1.43
O2	-1.63	1.73	0.99
C3	-1.42	3.02	0.47
C4	-0.09	3.03	-0.23
C5	-0.13	2.26	-1.54
O6	-1.16	2.00	-2.12
N7	1.12	2.03	-2.09
C8	1.81	0.96	-1.98
C9	1.55	-0.28	-1.25
C10	0.43	-0.51	-0.45
C11	0.27	-1.71	0.23
C12	1.23	-2.71	0.11
O13	1.17	-3.91	0.73
C14	0.04	-4.15	1.55
C15	2.36	-2.49	-0.69
C16	2.51	-1.29	-1.35
H17	-3.67	1.67	0.60
H18	-3.21	2.27	2.21
H19	-3.04	0.55	1.83
H20	-1.44	3.76	1.28
H21	-2.21	3.28	-0.24
H22	0.69	2.62	0.41
H23	0.21	4.06	-0.47
H24	2.77	0.97	-2.51
H25	-0.35	0.24	-0.33
H26	-0.61	-1.85	0.84
H27	-0.01	-3.43	2.37
H28	-0.88	-4.12	0.98
H29	0.18	-5.15	1.96
H30	3.10	-3.28	-0.76
H31	3.39	-1.13	-1.96

Fc1ccc(/C=C/[C@@H]2C[C@@H]2[SiH3])cc1:

Bonds of each atom but hydrogen, with their lengths:
F1: C2 1.35
C2: F1 1.35, C3 1.38, C13 1.38
C3: C2 1.38, C4 1.39, H14 1.08
C4: C3 1.39, C5 1.40, H15 1.08
C5: C4 1.40, C6 1.47, C12 1.39
C6: C5 1.47, C7 1.34, H16 1.08
C7: C6 1.34, C8 1.48, H17 1.08
C8: C7 1.48, C9 1.50, C10 1.53, H18 1.09
C9: C8 1.50, C10 1.52, H19 1.08, H20 1.08
C10: C8 1.53, C9 1.52, Si11 1.86, H21 1.08
Si11: C10 1.86, H22 1.48, H23 1.47, H24 1.49
C12: C5 1.39, C13 1.39, H25 1.08
C13: C2 1.38, C12 1.39, H26 1.09

Angles: F1–C2–C3 119°, F1–C2–C13 119°, C3–C2–C13 122°, C2–C3–C4 119°, C3–C4–C5 121°, C4–C5–C6 122°, C4–C5–C12 118°, C6–C5–C12 120°, C5–C6–C7 125°, C6–C7–C8 125°, C7–C8–C9 123°, C7–C8–C10 119°, C9–C8–C10 60°, C8–C9–C10 61°, C8–C10–C9 59°, C8–C10–Si11 121°, C9–C10–Si11 120°, C5–C12–C13 121°, C2–C13–C12 119°

atom	x (Å)	y (Å)	z (Å)
F1	2.15	-2.68	4.26
C2	1.65	-2.17	3.12
C3	0.55	-1.34	3.19
C4	0.03	-0.81	2.01
C5	0.60	-1.13	0.77
C6	0.07	-0.60	-0.49
C7	-1.17	-0.13	-0.67
C8	-1.68	0.47	-1.92
C9	-0.78	0.96	-3.01
C10	-1.52	1.97	-2.15
Si11	-0.58	3.02	-0.94
C12	1.72	-1.96	0.75
C13	2.25	-2.49	1.92
H14	0.12	-1.10	4.15
H15	-0.81	-0.14	2.06
H16	0.75	-0.63	-1.33
H17	-1.87	-0.15	0.15
H18	-2.64	0.08	-2.25
H19	0.29	0.88	-2.87
H20	-1.11	0.83	-4.03
H21	-2.36	2.45	-2.63
H22	-1.24	3.03	0.38
H23	0.80	2.54	-0.78
H24	-0.54	4.42	-1.44
H25	2.19	-2.20	-0.19
H26	3.12	-3.14	1.91